**Heats of reaction, calculated (gas phase, 298.15 K, ±3 kJ/mol)**

| reaction | ΔH (kJ/mol) |
| --- | --- |
| CN(C[N+](=O)[O-])C(=O)Cc1ccccc1 + water, O → CNC[N+](=O)[O-] + carboxymethylbenzene, O=C(O)Cc1ccccc1 | 15 |
| CN(C[N+](=O)[O-])C(=O)Cc1ccccc1 + nitric acid, O[N+](=O)[O-] → CN(C[N+](=O)[O-])C(=O)Cc1ccccc1[N+](=O)[O-] + water, O | -120 |
| CN(C[N+](=O)[O-])C(=O)Cc1ccccc1 + nitric acid, O[N+](=O)[O-] → CN(C[N+](=O)[O-])C(=O)Cc1cccc([N+](=O)[O-])c1 + water, O | -127 |
| CN(C[N+](=O)[O-])C(=O)Cc1ccccc1 + chlorine, ClCl → CN(C(=O)Cc1ccccc1)C(Cl)[N+](=O)[O-] + hydrogen chloride, Cl | -95 |
| CN(C[SiH3])C(=O)CS(C)=O + methane, C → CC(=O)N(C)C[SiH3] + dimethyl sulfoxide, CS(C)=O | 16 |
| CN(C[SiH3])C(=O)CS(C)=O + methane, C → CCS(C)=O + CN(C=O)C[SiH3] | 29 |
| CN(C[SiH3])C(=O)CS(C)=O + chlorine, ClCl → CS(=O)CC(=O)N(C[SiH3])CCl + hydrogen chloride, Cl | -132 |
| CN(C[SiH3])C(=O)CS(C)=O + chlorine, ClCl → CN(C[SiH3])C(=O)CS(=O)CCl + hydrogen chloride, Cl | -102 |